Calculated reaction enthalpies from bond strengths (isolated molecules, 298.15 K, bond dissociation enthalpies in kJ/mol, machine-learned potential, ±2 kJ/mol)

BrCCCCCBr + chloromethane, CCl -> CC(CCBr)CCBr + hydrogen chloride, Cl
Broken: C-H in BrCCCCCBr 415.8, C-Cl in chloromethane, CCl 349.7
Formed: C-C in CC(CCBr)CCBr 369.0, H-Cl in hydrogen chloride, Cl 431.1
ΔH = 765.5 - 800.1 = -34.6 kJ/mol